Calculated conformers of N[C@@H](C=O)c1ccccc1C=O (isolated molecules, atoms numbered as in the SMILES, hydrogens last, ±0.1 kcal/mol)

conformer: shape | energy above the lowest (kcal/mol)
1: H13-N1-C2-C3 137°; N1-C2-C3-O4 -8°; N1-C2-C5-C6 -20°; C9-C10-C11-O12 -174°; hydrogen bond N1-H···O4 2.15 Å | 0.00
2: H13-N1-C2-C3 -33°; N1-C2-C3-O4 17°; N1-C2-C5-C6 -28°; C9-C10-C11-O12 -167° | 1.79
3: H13-N1-C2-C3 71°; N1-C2-C3-O4 163°; N1-C2-C5-C6 108°; C9-C10-C11-O12 -176°; hydrogen bond N1-H···O12 2.17 Å | 1.82
4: H13-N1-C2-C3 155°; N1-C2-C3-O4 153°; N1-C2-C5-C6 -95°; C9-C10-C11-O12 167° | 2.42